Calculated reaction thermochemistry (gas phase, 298.15 K, from a machine-learned potential, ±0.6 kcal/mol)

| reaction | type | reaction enthalpy (kcal/mol) | ΔG (kcal/mol) | log10 K |
| --- | --- | --- | --- | --- |
| C=CCC1NC1Br + 1,3-butadiene (C=CC=C) -> BrC1NC1CC1CC=CCC1 | Diels-Alder reaction with 1,3-butadiene | -40.0 | -24.9 | 18.2 |
| C=CCC1NC1C + water (O) -> CC(O)CC1NC1C | addition of water to the C=C bond | -15.0 | -3.1 | 2.3 |
| CC(=O)C1NC1CF + water (O) -> CC(O)(O)C1NC1CF | hydration of the carbonyl group | -5.3 | 7.2 | -5.3 |
| CC(=O)NC1NC1C + methane (C) -> ethane (CC) + CC1NC1NC=O | exchange of groups with methane | 8.9 | 8.8 | -6.4 |
| CC(=O)OC1NC1F + chlorine (ClCl) -> O=C(CCl)OC1NC1F + hydrogen chloride (Cl) | chlorination of a saturated carbon | -22.0 | -21.3 | 15.6 |
| CC(C)C1NC1C(F)F + methane (C) -> ethane (CC) + CCC1NC1C(F)F | exchange of groups with methane | 4.4 | 3.2 | -2.4 |